Calculated bond lengths and angles (isolated molecules, atoms numbered as in the SMILES, hydrogens last)

O=C(CCc1ccccc1)O/N=C\S:

| bond | length (Å) |
| --- | --- |
| O1=C2 | 1.195 |
| C2-C3 | 1.506 |
| C3-C4 | 1.536 |
| C4-C5 | 1.505 |
| C5:C6 | 1.395 |
| C6:C7 | 1.391 |
| C7:C8 | 1.390 |
| C8:C9 | 1.392 |
| C9:C10 | 1.391 |
| C2-O11 | 1.366 |
| O11-N12 | 1.419 |
| N12=C13 | 1.279 |
| C13-S14 | 1.739 |
| C10:C5 | 1.396 |

| angle | value (degrees) |
| --- | --- |
| O1-C2-C3 | 125.7 |
| O1-C2-O11 | 124.9 |
| C3-C2-O11 | 109.3 |
| C2-C3-C4 | 109.9 |
| C3-C4-C5 | 112.2 |
| C4-C5-C6 | 120.7 |
| C4-C5-C10 | 120.6 |
| C6-C5-C10 | 118.7 |
| C5-C6-C7 | 120.7 |
| C6-C7-C8 | 120.2 |
| C7-C8-C9 | 119.6 |
| C8-C9-C10 | 120.1 |
| C9-C10-C5 | 120.8 |
| C2-O11-N12 | 112.9 |

O=C(CCc1ccccc1)O/N=C\c1cccs1:

| bond | length (Å) |
| --- | --- |
| O1=C2 | 1.195 |
| C2-C3 | 1.506 |
| C3-C4 | 1.536 |
| C4-C5 | 1.505 |
| C5:C6 | 1.395 |
| C6:C7 | 1.391 |
| C7:C8 | 1.391 |
| C8:C9 | 1.391 |
| C9:C10 | 1.391 |
| C2-O11 | 1.366 |
| O11-N12 | 1.417 |
| N12=C13 | 1.283 |
| C13-C14 | 1.447 |
| C14:C15 | 1.380 |
| C15:C16 | 1.412 |
| C16:C17 | 1.370 |
| C17:S18 | 1.703 |
| C10:C5 | 1.396 |
| S18:C14 | 1.722 |

| angle | value (degrees) |
| --- | --- |
| O1-C2-C3 | 125.4 |
| O1-C2-O11 | 124.8 |
| C3-C2-O11 | 109.8 |
| C2-C3-C4 | 110.1 |
| C3-C4-C5 | 112.1 |
| C4-C5-C6 | 120.5 |
| C4-C5-C10 | 120.8 |
| C6-C5-C10 | 118.6 |
| C5-C6-C7 | 120.9 |
| C6-C7-C8 | 120.0 |
| C7-C8-C9 | 119.6 |
| C8-C9-C10 | 120.2 |
| C9-C10-C5 | 120.6 |
| C2-O11-N12 | 112.9 |

O=C(CCl)O/N=C\[C@H]1CO1:

| bond | length (Å) |
| --- | --- |
| O1=C2 | 1.190 |
| C2-C3 | 1.514 |
| C3-Cl4 | 1.762 |
| C2-O5 | 1.373 |
| O5-N6 | 1.416 |
| N6=C7 | 1.275 |
| C7-C8 | 1.474 |
| C8-C9 | 1.469 |
| C9-O10 | 1.421 |
| O10-C8 | 1.430 |

| angle | value (degrees) |
| --- | --- |
| O1-C2-C3 | 126.5 |
| O1-C2-O5 | 117.8 |
| C3-C2-O5 | 115.7 |
| C2-C3-Cl4 | 110.9 |
| C2-O5-N6 | 113.3 |
| O5-N6-C7 | 109.9 |
| N6-C7-C8 | 127.6 |
| C7-C8-C9 | 118.6 |
| C7-C8-O10 | 113.6 |
| C9-C8-O10 | 58.7 |
| C8-C9-O10 | 59.3 |
| C9-O10-C8 | 62.0 |

O=C(CCl)O/N=C\c1ccc(F)cc1:

| bond | length (Å) |
| --- | --- |
| O1=C2 | 1.190 |
| C2-C3 | 1.514 |
| C3-Cl4 | 1.763 |
| C2-O5 | 1.372 |
| O5-N6 | 1.411 |
| N6=C7 | 1.281 |
| C7-C8 | 1.463 |
| C8:C9 | 1.403 |
| C9:C10 | 1.387 |
| C10:C11 | 1.384 |
| C11-F12 | 1.338 |
| C11:C13 | 1.383 |
| C13:C14 | 1.386 |
| C14:C8 | 1.402 |

| angle | value (degrees) |
| --- | --- |
| O1-C2-C3 | 126.5 |
| O1-C2-O5 | 117.8 |
| C3-C2-O5 | 115.7 |
| C2-C3-Cl4 | 110.9 |
| C2-O5-N6 | 113.2 |
| O5-N6-C7 | 111.9 |
| N6-C7-C8 | 133.8 |
| C7-C8-C9 | 126.1 |
| C7-C8-C14 | 115.2 |
| C9-C8-C14 | 118.7 |
| C8-C9-C10 | 120.3 |
| C9-C10-C11 | 119.2 |
| C10-C11-F12 | 118.9 |
| C10-C11-C13 | 122.3 |

O=C(CF)O/N=C\C(F)(F)F:

| bond | length (Å) |
| --- | --- |
| O1=C2 | 1.183 |
| C2-C3 | 1.512 |
| C3-F4 | 1.363 |
| C2-O5 | 1.381 |
| O5-N6 | 1.398 |
| N6=C7 | 1.272 |
| C7-C8 | 1.512 |
| C8-F9 | 1.334 |
| C8-F10 | 1.330 |
| C8-F11 | 1.331 |

| angle | value (degrees) |
| --- | --- |
| O1-C2-C3 | 127.5 |
| O1-C2-O5 | 126.1 |
| C3-C2-O5 | 106.4 |
| C2-C3-F4 | 109.7 |
| C2-O5-N6 | 112.2 |
| O5-N6-C7 | 110.5 |
| N6-C7-C8 | 126.7 |
| C7-C8-F9 | 108.9 |
| C7-C8-F10 | 112.1 |
| C7-C8-F11 | 112.0 |
| F9-C8-F10 | 107.8 |
| F9-C8-F11 | 107.8 |
| F10-C8-F11 | 108.2 |

O=C(CF)O/N=C/CCO:

| bond | length (Å) |
| --- | --- |
| O1=C2 | 1.188 |
| C2-C3 | 1.514 |
| C3-F4 | 1.364 |
| C2-O5 | 1.365 |
| O5-N6 | 1.418 |
| N6=C7 | 1.272 |
| C7-C8 | 1.493 |
| C8-C9 | 1.522 |
| C9-O10 | 1.411 |

| angle | value (degrees) |
| --- | --- |
| O1-C2-C3 | 126.5 |
| O1-C2-O5 | 126.4 |
| C3-C2-O5 | 107.1 |
| C2-C3-F4 | 109.8 |
| C2-O5-N6 | 111.9 |
| O5-N6-C7 | 109.6 |
| N6-C7-C8 | 119.0 |
| C7-C8-C9 | 114.0 |
| C8-C9-O10 | 112.7 |